**Conformers of COC(=O)COC(C)=O (calculated, gas phase, atoms numbered as in the SMILES, hydrogens last, machine-learned potential, ±0.1 kcal/mol)**

conformer: shape, relative energy (kcal/mol)
1: C1-O2-C3-O4 1°; O2-C3-C5-O6 174°; C3-C5-O6-C7 -71°; C5-O6-C7-C8 175°, 0.00
2: C1-O2-C3-O4 3°; O2-C3-C5-O6 14°; C3-C5-O6-C7 69°; C5-O6-C7-C8 -179°, 0.77
3: C1-O2-C3-O4 0°; O2-C3-C5-O6 179°; C3-C5-O6-C7 180°; C5-O6-C7-C8 -180°, 2.04
4: C1-O2-C3-O4 0°; O2-C3-C5-O6 27°; C3-C5-O6-C7 -166°; C5-O6-C7-C8 180°, 2.67